Calculated enthalpies of homolysis (isolated molecules, 298.15 K, ±2 kJ/mol)

NC1CCC(O)C1:

| bond | radicals formed | enthalpy of homolysis (kJ/mol) |
| --- | --- | --- |
| O-H | NC1CCC([O])C1 + hydrogen atom ([H]) | 448 |
| C-H | NC1[CH]C(O)CC1 + hydrogen atom ([H]) | 426 |
| N-H | [NH]C1CCC(O)C1 + hydrogen atom ([H]) | 424 |
| C-H | NC1[CH]CC(O)C1 + hydrogen atom ([H]) | 419 |
| C-H | NC1C[CH]C(O)C1 + hydrogen atom ([H]) | 407 |
| C-H | NC1CC[C](O)C1 + hydrogen atom ([H]) | 405 |
| C-O | NC1C[CH]CC1 + hydroxyl radical ([OH]) | 401 |
| C-H | N[C]1CCC(O)C1 + hydrogen atom ([H]) | 390 |
| C-N | amino radical ([NH2]) + OC1C[CH]CC1 | 362 |

O=[N+]([O-])C1CCC(F)C1:

| bond | radicals formed | enthalpy of homolysis (kJ/mol) |
| --- | --- | --- |
| C-F | O=[N+]([O-])C1C[CH]CC1 + fluorine atom ([F]) | 474 |
| C-H | O=[N+]([O-])C1CC[C](F)C1 + hydrogen atom ([H]) | 418 |
| C-H | O=[N+]([O-])C1[CH]C(F)CC1 + hydrogen atom ([H]) | 416 |
| C-H | O=[N+]([O-])C1C[CH]C(F)C1 + hydrogen atom ([H]) | 415 |
| C-H | O=[N+]([O-])C1[CH]CC(F)C1 + hydrogen atom ([H]) | 412 |
| C-H | O=[N+]([O-])[C]1CCC(F)C1 + hydrogen atom ([H]) | 389 |
| C-N | O=[N+][O-] + FC1C[CH]CC1 | 253 |

O=[N+]([O-])C1CCC(O)C1:

| bond | radicals formed | enthalpy of homolysis (kJ/mol) |
| --- | --- | --- |
| O-H | [O]C1CCC([N+](=O)[O-])C1 + hydrogen atom ([H]) | 447 |
| C-H | O=[N+]([O-])C1[CH]C(O)CC1 + hydrogen atom ([H]) | 414 |
| C-H | O=[N+]([O-])C1C[CH]C(O)C1 + hydrogen atom ([H]) | 411 |
| C-H | O=[N+]([O-])C1[CH]CC(O)C1 + hydrogen atom ([H]) | 407 |
| C-H | O=[N+]([O-])C1CC[C](O)C1 + hydrogen atom ([H]) | 400 |
| C-O | O=[N+]([O-])C1C[CH]CC1 + hydroxyl radical ([OH]) | 398 |
| C-H | O=[N+]([O-])[C]1CCC(O)C1 + hydrogen atom ([H]) | 390 |
| C-N | O=[N+][O-] + OC1C[CH]CC1 | 259 |